Heats of reaction (calculated, gas phase, 298.15 K, from a machine-learned potential, ±3 kJ/mol)

reaction,ΔH (kJ/mol)
O=C(O)COP(=O)(O)OP(=O)(O)O + ClCl = O=C(O)C(Cl)OP(=O)(O)OP(=O)(O)O + Cl,-94
O=C(O)COP(=O)(O)OP(=O)(O)O + C = CCOP(=O)(O)OP(=O)(O)O + O=CO,27
O=C(O)COP(=O)(O)OP(=O)(O)O + CN = CNC(=O)COP(=O)(O)OP(=O)(O)O + O,-34
O=C(O)COP(=O)(O)OP(=O)(O)O + O = O=C(O)CO + O=P(O)(O)OP(=O)(O)O,5
Clc1ccc(CCc2ccccc2)cc1 + ClCl = Clc1ccc(CC(Cl)c2ccccc2)cc1 + Cl,-125
Clc1ccc(CCc2ccccc2)cc1 + O[N+](=O)[O-] = O=[N+]([O-])c1ccccc1CCc1ccc(Cl)cc1 + O,-120
Clc1ccc(CCc2ccccc2)cc1 + ClCl = Clc1ccc(CCc2ccccc2Cl)cc1 + Cl,-127
Clc1ccc(CCc2ccccc2)cc1 + O[N+](=O)[O-] = O=[N+]([O-])c1cc(Cl)ccc1CCc1ccccc1 + O,-115
O=C(Nc1cncnn1)NC1OCC2NCCCC21 + ClCl = O=C(Nc1cncnn1)NC1OCC2NCC(Cl)CC21 + Cl,-118
O=C(Nc1cncnn1)NC1OCC2NCCCC21 + O = NC1OCC2NCCCC21 + O=C(O)Nc1cncnn1,21
O=C(Nc1cncnn1)NC1OCC2NCCCC21 + ClCl = O=C(Nc1cncnn1)NC1(Cl)OCC2NCCCC21 + Cl,-119
O=C(Nc1cncnn1)NC1OCC2NCCCC21 + ClCl = O=C(Nc1cnc(Cl)nn1)NC1OCC2NCCCC21 + Cl,-102
CC(=O)NCC=Cc1cccc(S(C)(=O)=O)c1 + C = C=Cc1cccc(S(C)(=O)=O)c1 + CCNC(C)=O,28
CC(=O)NCC=Cc1cccc(S(C)(=O)=O)c1 + Cl = CC(=O)NCC(Cl)Cc1cccc(S(C)(=O)=O)c1,-59
CC(=O)NCC=Cc1cccc(S(C)(=O)=O)c1 + Br = CC(=O)NCCC(Br)c1cccc(S(C)(=O)=O)c1,-61
CC(=O)NCC=Cc1cccc(S(C)(=O)=O)c1 + ClCl = CC(=O)NCC=Cc1cccc(S(=O)(=O)CCl)c1 + Cl,-88
O=[N+]([O-])c1cccc(C(F)(F)F)c1 + C = Cc1cccc([N+](=O)[O-])c1 + FC(F)F,13
O=[N+]([O-])c1cccc(C(F)(F)F)c1 + O[N+](=O)[O-] = O=[N+]([O-])c1ccc([N+](=O)[O-])c(C(F)(F)F)c1 + O,-82
O=[N+]([O-])c1cccc(C(F)(F)F)c1 + ClCl = O=[N+]([O-])c1ccc(Cl)c(C(F)(F)F)c1 + Cl,-106
O=[N+]([O-])c1cccc(C(F)(F)F)c1 + 3 [H][H] = Nc1cccc(C(F)(F)F)c1 + 2 O,-468
NCc1cscc1Cl + ClCl = NCc1c(Cl)csc1Cl + Cl,-107
NCc1cscc1Cl + ClCl = NC(Cl)c1cscc1Cl + Cl,-136
NCc1cscc1Cl + O[N+](=O)[O-] = NCc1c(Cl)csc1[N+](=O)[O-] + O,-105
NCc1cscc1Cl + C = CN + Cc1cscc1Cl,17
Cc1ccc(C=CN(C)CC(F)(F)F)cc1 + Br = Cc1ccc(C(Br)CN(C)CC(F)(F)F)cc1,-35
Cc1ccc(C=CN(C)CC(F)(F)F)cc1 + O[N+](=O)[O-] = Cc1ccc(C=CN(C)CC(F)(F)F)c([N+](=O)[O-])c1 + O,-120
Cc1ccc(C=CN(C)CC(F)(F)F)cc1 + BrBr = Cc1ccc(C(Br)C(Br)N(C)CC(F)(F)F)cc1,-97
Cc1ccc(C=CN(C)CC(F)(F)F)cc1 + O = Cc1ccc(CC(O)N(C)CC(F)(F)F)cc1,-32
Clc1ccc(C2CCCO2)cc1 + ClCl = Clc1ccc(C2CCC(Cl)O2)cc1 + Cl,-149
Clc1ccc(C2CCCO2)cc1 + ClCl = Clc1ccc(C2CCCO2)cc1Cl + Cl,-115
Clc1ccc(C2CCCO2)cc1 + ClCl = Clc1ccc(C2OCCC2Cl)cc1 + Cl,-127
Clc1ccc(C2CCCO2)cc1 + O[N+](=O)[O-] = O=[N+]([O-])c1cc(Cl)ccc1C1CCCO1 + O,-115
C#Cc1cccc(F)n1 + O[N+](=O)[O-] = C#Cc1cc([N+](=O)[O-])cc(F)n1 + O,-108
C#Cc1cccc(F)n1 + ClCl = C#Cc1ccc(Cl)c(F)n1 + Cl,-108
C#Cc1cccc(F)n1 + ClCl = C#Cc1nc(F)ccc1Cl + Cl,-111
N#CCOc1cccc(C=O)c1 + ClCl = N#CCOc1cc(Cl)cc(C=O)c1 + Cl,-118
N#CCOc1cccc(C=O)c1 + [H][H] = N#CCOc1cccc(CO)c1,-59
N#CCOc1cccc(C=O)c1 + C#N = N#CCOc1cccc(C(O)C#N)c1,-34
N#CCOc1cccc(C=O)c1 + O[N+](=O)[O-] = N#CCOc1ccc([N+](=O)[O-])c(C=O)c1 + O,-102
COCNC(=O)CC(F)(F)F + ClCl = COC(Cl)NC(=O)CC(F)(F)F + Cl,-130
COCNC(=O)CC(F)(F)F + O = COCN + O=C(O)CC(F)(F)F,25
COCNC(=O)CC(F)(F)F + C = CCC(F)(F)F + COCNC=O,27
COCNC(=O)CC(F)(F)F + ClCl = COCNC(=O)C(Cl)C(F)(F)F + Cl,-96
C#Cc1ncc(CN)cn1 + ClCl = C#Cc1ncc(CN)c(Cl)n1 + Cl,-131
C#Cc1ncc(CN)cn1 + C = C#C + Cc1ncc(CN)cn1,9
C#Cc1ncc(CN)cn1 + O[N+](=O)[O-] = C#Cc1ncc(CN)c([N+](=O)[O-])n1 + O,-108
C#Cc1ncc(CN)cn1 + [H][H] = C=Cc1ncc(CN)cn1,-194